Conformers of O=C(O)C[C@@H](O)[C@H](O)CO (calculated, gas phase, atoms numbered as in the SMILES, hydrogens last, from a machine-learned potential, ±0.004 eV)

conformer: shape | relative energy (eV)
- 1: O1-C2-O3-H11 -1°; O1-C2-C4-C5 -10°; C2-C4-C5-O6 60°; C4-C5-O6-H15 -64°; C4-C5-C7-O8 -176°; hydrogen bond O6-H···O1 2.06 Å; hydrogen bond O8-H···O6 2.17 Å; hydrogen bond O10-H···O8 2.21 Å | 0.000
- 2: O1-C2-O3-H11 -1°; O1-C2-C4-C5 -10°; C2-C4-C5-O6 60°; C4-C5-O6-H15 -62°; C4-C5-C7-O8 -172°; hydrogen bond O6-H···O1 2.05 Å; hydrogen bond O8-H···O6 2.07 Å | 0.058
- 3: O1-C2-O3-H11 0°; O1-C2-C4-C5 -5°; C2-C4-C5-O6 166°; C4-C5-O6-H15 79°; C4-C5-C7-O8 -68°; hydrogen bond O6-H···O8 2.17 Å; hydrogen bond O8-H···O10 2.16 Å | 0.061
- 4: O1-C2-O3-H11 0°; O1-C2-C4-C5 -29°; C2-C4-C5-O6 -63°; C4-C5-O6-H15 106°; C4-C5-C7-O8 -90°; hydrogen bond O6-H···O8 2.03 Å; hydrogen bond O8-H···O1 1.84 Å | 0.079